Isomers, calculated (isolated molecules, 298.15 K):

**C6H12BrNS (±1.7 kJ/mol)**

isomer	ΔH relative to the lowest isomer listed (kJ/mol)
CSC1CCN(Br)CC1	97
CSN1CCC(Br)CC1	44
CS[C@H]1CCC[C@@H](Br)N1	0

**C6H8N2O3S (±2 kJ/mol)**

isomer	ΔH relative to the lowest isomer listed (kJ/mol)
N[C@](O)(Cc1cccs1)[N+](=O)[O-]	212
CS(=O)(=O)c1ccc(NO)nc1	160
CS(=O)(=O)c1ccc(CO)nn1	147
NS(=O)(=O)c1ccccc1NO	132
CS(=O)(=O)c1ncc(CO)cn1	83
CS(=O)(=O)c1nccnc1CO	75
CS(=O)(=O)c1[nH]cc(N)c1C=O	41
CC(=O)c1nc(S(C)(=O)=O)c[nH]1	0

**C5H8F3NO2 (±0.9 kJ/mol)**

isomer	ΔH relative to the lowest isomer listed (kJ/mol)
CO[C@]1(N)C[C@@H]1OC(F)(F)F	1
CO[C@]1(N)C[C@H]1OC(F)(F)F	0

**C13H14F3NO2 (±1.2 kJ/mol)**

isomer	ΔH relative to the lowest isomer listed (kJ/mol)
O=C(Cn1cccc1)[C@H]1[C@H]2CC[C@H](OC(F)(F)F)[C@H]21	5
O=C(Cn1cccc1)[C@H]1[C@H]2CC[C@@H](OC(F)(F)F)[C@H]21	0

**C6H6F5N3O4 (±1.2 kJ/mol)**

isomer	ΔH relative to the lowest isomer listed (kJ/mol)
C[C@H](O[C@@H](Oc1nnno1)OC(F)(F)F)C(F)F	4
C[C@H](O[C@H](Oc1nnno1)OC(F)(F)F)C(F)F	0

**C16H24N2O5S (±1.4 kJ/mol)**

isomer	ΔH relative to the lowest isomer listed (kJ/mol)
Cc1ccc(S(=O)(=O)N[C@H]2CC[C@H](C)[C@@]3(NO)OCOC[C@H]23)cc1	12
Cc1ccc(S(=O)(=O)N[C@H]2CC[C@H](C)[C@]3(NO)OCOC[C@H]23)cc1	9
Cc1ccc(S(=O)(=O)N[C@H]2CC[C@H](C)[C@@]3(NO)OCOC[C@@H]23)cc1	7
Cc1ccc(S(=O)(=O)N[C@H]2CC[C@@H](C)[C@]3(NO)OCOC[C@H]23)cc1	0

**C13H23F3N2O3S (±1.3 kJ/mol)**

isomer	ΔH relative to the lowest isomer listed (kJ/mol)
CN[C@H]1S[C@H]1NOCCC[C@@H]1CCOCC[C@H]1OC(F)(F)F	10
CN[C@H]1S[C@H]1NOCCC[C@H]1CCOCC[C@H]1OC(F)(F)F	4
CN[C@H]1S[C@H]1NOCCC[C@@H]1CCOCC[C@@H]1OC(F)(F)F	3
CN[C@H]1S[C@H]1NOCCC[C@H]1CCOCC[C@@H]1OC(F)(F)F	0

**C12H19N (±2 kJ/mol)**

isomer	ΔH relative to the lowest isomer listed (kJ/mol)
CN(C)/C=C/C=C/C=C/C1CCC1	262
CN(C)CC(C)(C)c1ccccc1	67
C[C@H](CCc1ccccc1)N(C)C	61
C[C@H](CCN(C)C)c1ccccc1	60
C[C@H](Cc1ccccc1)CN(C)C	59
C[C@H](CN)CCCc1ccccc1	22
C[C@H](CCCN)Cc1ccccc1	21
CC(C)(CCN)Cc1ccccc1	15
CC(C)(CN)CCc1ccccc1	12
CC(C)[C@H](N)CCc1ccccc1	9
CC(C)C[C@H](N)Cc1ccccc1	5
CC(C)(C)[C@H](N)Cc1ccccc1	0